**Acidities (computed, gas phase, 298.15 K, ±2 kJ/mol)**

**Cc1ccc(C(=O)OC2CCCC3(B(O)O)CCSCCC3C2)s1**

ion formed	atom	deprotonation enthalpy (kJ/mol)
Cc1ccc(C(=O)OC2CCCC3(B([O-])O)CCSCCC3C2)s1	O	1455

**CS(=O)(=O)C1COC(=O)C1**

ion formed	atom	deprotonation enthalpy (kJ/mol)
CS(=O)(=O)C1[CH-]C(=O)OC1	C	1447
[CH2-]S(=O)(=O)C1COC(=O)C1	C	1474
CS(=O)(=O)[C-]1COC(=O)C1	C	1475

**CS(=O)(=O)CS(=O)(=O)NCN**

ion formed	atom	deprotonation enthalpy (kJ/mol)
CS(=O)(=O)CS(=O)(=O)[N-]CN	N	1395
CS(=O)(=O)[CH-]S(=O)(=O)NCN	C	1411
[CH2-]S(=O)(=O)CS(=O)(=O)NCN	C	1478